**Calculated enthalpies of isomers (isolated molecules, 298.15 K)**

**C7H7N3O4 (±1 kJ/mol)**

| isomer | ΔH relative to the lowest isomer listed (kJ/mol) |
| --- | --- |
| O=C(O)ON(/C=N/O)c1ccncc1 | 0 |
| O=C(O)ON(/C=N\O)c1ccncc1 | 1 |

**C6H8O4 (±0.8 kJ/mol)**

| isomer | ΔH relative to the lowest isomer listed (kJ/mol) |
| --- | --- |
| O=C[C@@H](CC(=O)O)[C@@H]1CO1 | 0 |
| O=C[C@@H](CC(=O)O)[C@H]1CO1 | 2 |

**C7H14O4 (±2 kJ/mol)**

| isomer | ΔH relative to the lowest isomer listed (kJ/mol) |
| --- | --- |
| CC(=O)CC(O)(O)CCCO | 0 |
| CC(=O)O[C@@H](CO)CCCO | 13 |
| COC[C@@H](CCO)OC(C)=O | 49 |
| COCC[C@@H](CO)OC(C)=O | 50 |
| COCC(COC)OC(C)=O | 103 |
| COO[C@@H](C)CCOC(C)=O | 265 |

**C5H5ClO (±0.7 kJ/mol)**

| isomer | ΔH relative to the lowest isomer listed (kJ/mol) |
| --- | --- |
| C=C/C=C(\Cl)C=O | 0 |
| C=C/C=C(/Cl)C=O | 11 |

**C7H8ClNO2 (±0.9 kJ/mol)**

| isomer | ΔH relative to the lowest isomer listed (kJ/mol) |
| --- | --- |
| O/N=C(/CCCl)c1ccco1 | 0 |
| O/N=C(\CCCl)c1ccco1 | 4 |

**C11H22O2Si (±1 kJ/mol)**

| isomer | ΔH relative to the lowest isomer listed (kJ/mol) |
| --- | --- |
| COC(=O)[C@H]1CC[C@H]([Si](C)(C)C)CC1 | 0 |
| COC(=O)[C@H]1CC[C@@H]([Si](C)(C)C)CC1 | 2 |

**C6H9NO3S (±0.9 kJ/mol)**

| isomer | ΔH relative to the lowest isomer listed (kJ/mol) |
| --- | --- |
| CS(=O)(=O)/C=C/C=N/[C@@H]1CO1 | 0 |
| CS(=O)(=O)/C=C\C=N\[C@@H]1CO1 | 11 |
| CS(=O)(=O)/C=C/C=N\[C@@H]1CO1 | 19 |
| CS(=O)(=O)/C=C\C=N/[C@@H]1CO1 | 31 |

**C5H7NO4 (±0.8 kJ/mol)**

| isomer | ΔH relative to the lowest isomer listed (kJ/mol) |
| --- | --- |
| O=C1NC(=O)[C@H](CO)[C@@H]1O | 0 |
| O=C1NC(=O)[C@@H](CO)[C@@H]1O | 1 |